## Computed bond dissociation enthalpy by substituent (gas phase, 298.15 K, ±2 kJ/mol)

substituent: molecule; product; bond dissociation enthalpy (kJ/mol)
- formyl: O=Cc1nc(F)c[nH]1; O=CC1=NC(F)=C[N]1 + [H]; 408
- H: Fc1c[nH]cn1; FC1=C[N]C=N1 + [H]; 385
- bromo: Fc1c[nH]c(Br)n1; FC1=C[N]C(Br)=N1 + [H]; 372
- methoxy: COc1nc(F)c[nH]1; COC1=NC(F)=C[N]1 + [H]; 350
- mercapto: Fc1c[nH]c(S)n1; FC1=C[N]C(S)=N1 + [H]; 349
- benzyl: Fc1c[nH]c(Cc2ccccc2)n1; FC1=C[N]C(Cc2ccccc2)=N1 + [H]; 379
- methylthio: CSc1nc(F)c[nH]1; CSC1=NC(F)=C[N]1 + [H]; 347
- cyano: N#Cc1nc(F)c[nH]1; N#CC1=NC(F)=C[N]1 + [H]; 387
- hydroxymethyl: OCc1nc(F)c[nH]1; OCC1=NC(F)=C[N]1 + [H]; 377
- ethyl: CCc1nc(F)c[nH]1; CCC1=NC(F)=C[N]1 + [H]; 374
- isopropyl: CC(C)c1nc(F)c[nH]1; CC(C)C1=NC(F)=C[N]1 + [H]; 374
- phenyl: Fc1c[nH]c(-c2ccccc2)n1; FC1=C[N]C(c2ccccc2)=N1 + [H]; 355

- aminomethyl: CN(C[Si](C)(C)C)C(=O)CCN; C[N]C(=O)CCN + [CH2][Si](C)(C)C; 360
- allyl: C=CCCC(=O)N(C)C[Si](C)(C)C; C=CCCC(=O)[N]C + [CH2][Si](C)(C)C; 358
- dimethylamino: CN(C)CC(=O)N(C)C[Si](C)(C)C; C[N]C(=O)CN(C)C + [CH2][Si](C)(C)C; 362
- H: CC(=O)N(C)C[Si](C)(C)C; C[N]C(C)=O + [CH2][Si](C)(C)C; 356
- mercapto: CN(C[Si](C)(C)C)C(=O)CS; C[N]C(=O)CS + [CH2][Si](C)(C)C; 359
- amino: CN(C[Si](C)(C)C)C(=O)CN; C[N]C(=O)CN + [CH2][Si](C)(C)C; 356

- hydroxy: Oc1c[nH]c2cc(Br)ccc12; Oc1c[nH]c2cc(Br)c[c]c12 + [H]; 472
- acetamido: CC(=O)Nc1c[nH]c2cc(Br)ccc12; CC(=O)Nc1c[nH]c2cc(Br)c[c]c12 + [H]; 471
- methylthio: CSc1c[nH]c2cc(Br)ccc12; CSc1c[nH]c2cc(Br)c[c]c12 + [H]; 476
- tert-butyl: CC(C)(C)c1c[nH]c2cc(Br)ccc12; CC(C)(C)c1c[nH]c2cc(Br)c[c]c12 + [H]; 468
- mercapto: Sc1c[nH]c2cc(Br)ccc12; Sc1c[nH]c2cc(Br)c[c]c12 + [H]; 478
- trifluoromethyl: FC(F)(F)c1c[nH]c2cc(Br)ccc12; FC(F)(F)c1c[nH]c2cc(Br)c[c]c12 + [H]; 478
- H: Brc1ccc2cc[nH]c2c1; Brc1c[c]c2cc[nH]c2c1 + [H]; 474
- acetoxy: CC(=O)Oc1c[nH]c2cc(Br)ccc12; CC(=O)Oc1c[nH]c2cc(Br)c[c]c12 + [H]; 477
- vinyl: C=Cc1c[nH]c2cc(Br)ccc12; C=Cc1c[nH]c2cc(Br)c[c]c12 + [H]; 468
- methyl: Cc1c[nH]c2cc(Br)ccc12; Cc1c[nH]c2cc(Br)c[c]c12 + [H]; 473
- aminomethyl: NCc1c[nH]c2cc(Br)ccc12; NCc1c[nH]c2cc(Br)c[c]c12 + [H]; 472
- methoxycarbonyl: COC(=O)c1c[nH]c2cc(Br)ccc12; COC(=O)c1c[nH]c2cc(Br)c[c]c12 + [H]; 479